# Computed interaction energies (gas phase, molecules kept rigid in the shapes that they have in contact, zero with the same shapes far apart, ±0.1 kcal/mol)

## C[C@@H](F)CO and Oc1ccccc1 (phenol), O···H

distance (Å)  interaction energy (kcal/mol)
1.46          -3.2
1.66          -8.1
1.86          -9.1
2.06          -8.6
2.26          -7.5
2.56          -5.7
2.86          -4.2
3.36          -2.6
3.86          -1.6
4.86          -0.7
5.86          -0.3
7.86          -0.1

## C#CC[SiH2]C and N (ammonia), C···N

distance (Å)  interaction energy (kcal/mol)
2.98          -2.1
3.18          -3.5
3.38          -3.8
3.58          -3.6
3.78          -3.2
4.08          -2.6
4.38          -2.0
4.88          -1.3
5.38          -0.8
6.38          -0.3
7.38          -0.2
9.38          -0.1

## S/C=C/Cl and FC(F)F (fluoroform), S···C

distance (Å)  interaction energy (kcal/mol)
3.34          -1.5
3.54          -2.8
3.74          -3.1
3.94          -3.0
4.14          -2.6
4.44          -2.0
4.74          -1.5
5.24          -0.9
5.74          -0.6
6.74          -0.2
7.74          -0.1
9.74          0.0

## ClC[C@@H]1CS1 and F (hydrogen fluoride), S···H

distance (Å)  interaction energy (kcal/mol)
1.79          -2.0
1.99          -6.2
2.19          -7.1
2.39          -6.6
2.59          -5.6
2.89          -4.0
3.19          -2.8
3.69          -1.5
4.19          -0.8
5.19          -0.2
6.19          -0.1
8.19          0.0

## CO/C=C/CCl and CCl (chloromethane), Cl···Cl

distance (Å)  interaction energy (kcal/mol)
3.79          -2.8
3.99          -3.8
4.19          -4.1
4.39          -3.9
4.59          -3.6
4.89          -3.0
5.19          -2.4
5.69          -1.6
6.19          -1.0
7.19          -0.4
8.19          -0.2
10.19         -0.1

## C1CO1 (ethylene oxide) and c1ccc2[nH]ccc2c1 (indole), O···H

distance (Å)  interaction energy (kcal/mol)
1.56          -2.2
1.76          -6.4
1.96          -7.3
2.16          -6.8
2.36          -5.9
2.66          -4.4
2.96          -3.3
3.46          -2.0
3.96          -1.3
4.96          -0.6
5.96          -0.3
7.96          -0.1